Calculated tautomers (isolated molecules, 298.15 K, ±0.3 kcal/mol)

tautomer A: tautomer B | ΔH (A to B) (kcal/mol) | ΔG (A to B) (kcal/mol)
CC(=O)CC#N: CC(O)=CC#N | 2.7 | 3.4
C=C(O)CC#N: CC(O)=CC#N | -7.7 | -7.7
CC(=O)CC(N)=O: CC(O)=CC(N)=O | -1.3 | -1.2
CC(=O)CC(=N)O: CC(O)=CC(N)=O | -14.0 | -14.3
C=C(O)C=C(N)O: CC(O)=CC(N)=O | -29.3 | -30.0
CC(=O)C=C(N)O: CC(O)=CC(N)=O | -5.0 | -5.4
(2-oxopropyl)cyclobutane (CC(=O)CC1CCC1): CC(O)=CC1CCC1 | 10.8 | 11.3
C=C(O)CC1CCC1: CC(O)=CC1CCC1 | -0.8 | -1.0
CC(=O)CCCl: CC(O)=CCCl | 9.6 | 10.6
C=C(O)CCCl: CC(O)=CCCl | -2.1 | -2.1
C=C(O)CCO: CC(O)=CCO | -2.5 | -2.6
CC(=O)CCO: CC(O)=CCO | 10.2 | 10.8
C=C(O)CF: CC(O)=CF | -2.3 | -2.3
CC(=O)CF: CC(O)=CF | 9.1 | 9.9
CC(O)C=N: CC(O)=CN | -1.4 | -1.6
CC(=O)CN: CC(O)=CN | 6.2 | 7.6
C=C(O)CN: CC(O)=CN | -4.3 | -4.6
CC(=O)CN(C)C: CC(O)=CN(C)C | 5.3 | 5.8
C=C(O)CN(C)C: CC(O)=CN(C)C | -3.0 | -3.6
C=C(O)COC(F)(F)F: CC(O)=COC(F)(F)F | -3.3 | -3.4
CC(=O)COC(F)(F)F: CC(O)=COC(F)(F)F | 7.6 | 8.1
C=C(O)C[SiH3]: CC(O)=C[SiH3] | -3.5 | -3.4
CC(=O)C[SiH3]: CC(O)=C[SiH3] | 9.0 | 9.7
C=C(O)C[Si](C)(C)C: CC(O)=C[Si](C)(C)C | -1.5 | -1.7
CC(=O)C[Si](C)(C)C: CC(O)=C[Si](C)(C)C | 11.7 | 11.8
CC(=O)Cc1ccc(C)cc1: CC(O)=Cc1ccc(C)cc1 | 7.1 | 7.9
C=C(O)Cc1ccc(C)cc1: CC(O)=Cc1ccc(C)cc1 | -4.2 | -4.0